**Computed bond lengths and angles (isolated molecules, atoms numbered as in the SMILES, hydrogens last)**

C=C(C)CSC[C@H]1CO1:

bond: length (Å)
- C1=C2: 1.336
- C2-C3: 1.499
- C2-C4: 1.498
- C4-S5: 1.823
- S5-C6: 1.805
- C6-C7: 1.498
- C7-C8: 1.463
- C8-O9: 1.431
- O9-C7: 1.432

angle: value (degrees)
- C1-C2-C3: 122.9
- C1-C2-C4: 120.5
- C3-C2-C4: 116.7
- C2-C4-S5: 112.5
- C4-S5-C6: 100.1
- S5-C6-C7: 113.6
- C6-C7-C8: 121.0
- C6-C7-O9: 116.2
- C8-C7-O9: 59.2
- C7-C8-O9: 59.3
- C8-O9-C7: 61.4

C=C(C)CSCCC(=O)O:

bond: length (Å)
- C1=C2: 1.336
- C2-C3: 1.498
- C2-C4: 1.499
- C4-S5: 1.818
- S5-C6: 1.805
- C6-C7: 1.525
- C7-C8: 1.502
- C8=O9: 1.203
- C8-O10: 1.349

angle: value (degrees)
- C1-C2-C3: 122.4
- C1-C2-C4: 120.6
- C3-C2-C4: 117.0
- C2-C4-S5: 113.5
- C4-S5-C6: 100.7
- S5-C6-C7: 114.0
- C6-C7-C8: 112.7
- C7-C8-O9: 125.5
- C7-C8-O10: 111.8
- O9-C8-O10: 122.7

C=C(C)CSCCc1ccccc1:

bond: length (Å)
- C1=C2: 1.336
- C2-C3: 1.497
- C2-C4: 1.498
- C4-S5: 1.820
- S5-C6: 1.812
- C6-C7: 1.530
- C7-C8: 1.504
- C8:C9: 1.396
- C9:C10: 1.390
- C10:C11: 1.391
- C11:C12: 1.390
- C12:C13: 1.392
- C13:C8: 1.393

angle: value (degrees)
- C1-C2-C3: 122.6
- C1-C2-C4: 120.3
- C3-C2-C4: 117.0
- C2-C4-S5: 113.5
- C4-S5-C6: 100.7
- S5-C6-C7: 111.4
- C6-C7-C8: 112.8
- C7-C8-C9: 120.1
- C7-C8-C13: 121.3
- C9-C8-C13: 118.5
- C8-C9-C10: 120.9
- C9-C10-C11: 120.1
- C10-C11-C12: 119.6
- C11-C12-C13: 120.1

C=C(C)CSCOC:

bond: length (Å)
- C1=C2: 1.336
- C2-C3: 1.498
- C2-C4: 1.497
- C4-S5: 1.821
- S5-C6: 1.810
- C6-O7: 1.399
- O7-C8: 1.414

angle: value (degrees)
- C1-C2-C3: 122.9
- C1-C2-C4: 120.4
- C3-C2-C4: 116.7
- C2-C4-S5: 112.6
- C4-S5-C6: 98.0
- S5-C6-O7: 114.6
- C6-O7-C8: 113.0